**Computed proton affinities (isolated molecules, 298.15 K, ±0.5 kcal/mol)**

**CC(=O)NCC(O)CN=[N+]=[N-]**

ion formed: atom, proton affinity (kcal/mol)
CC(=[OH+])NCC(O)CN=[N+]=[N-]: O, 219.0

**CC(=O)OC1CC(C(C)C)C(=O)O1**

CC(=O)OC1CC(C(C)C)C(=[OH+])O1: O, 202.8
CC(=[OH+])OC1CC(C(C)C)C(=O)O1: O, 199.5